Electron affinities of radicals, calculated (isolated molecules, 298.15 K, ±1.9 kJ/mol):

radical: anion | electron affinity (kJ/mol)
- O[N]C1CCCN1: O[N-]C1CCCN1 | 54.6
- [O]NC1CCCN1: [O-]NC1CCCN1 | 76.8
- CCCCC(C)[NH]: CCCCC(C)[NH-] | 86.7
- ONC1CCC[N]1: ONC1CCC[N-]1 | 143.0
- COC(=O)c1cc(N(C)C)ccc1[S]: COC(=O)c1cc(N(C)C)ccc1[S-] | 220.0
- NCC=CC(=O)[CH]Br: NCC=CC(=O)[CH-]Br | 224.8
- [CH2]C(=O)Nc1cc(OC2c3c(Cl)ncnc3COC2CN)ccn1: [CH2-]C(=O)Nc1cc(OC2c3c(Cl)ncnc3COC2CN)ccn1 | 231.3
- CC(=O)[N]c1cc(OC2c3c(Cl)ncnc3COC2CN)ccn1: CC(=O)[N-]c1cc(OC2c3c(Cl)ncnc3COC2CN)ccn1 | 311.5
- COC(=O)C1=NC(Cl)=C[N]1: COC(=O)c1nc(Cl)c[n-]1 | 329.3